## Computed bonds broken and formed (gas phase, 298.15 K, bond dissociation enthalpies in kJ/mol, machine-learned potential, ±2 kJ/mol)

C=CC(OC(C)=N)C(F)F + water (O) -> C=CC(O)OC(C)=N + FCF: ΔH 28 kJ/mol
  broken: C-C in C=CC(OC(C)=N)C(F)F 323, O-H in water (O) 496
  formed: C-O in C=CC(O)OC(C)=N 366, C-H in FCF 425

C=CC(OC(C)=N)C1CC1 + chloromethane (CCl) -> CC(=N)OC(C)C1CC1 + vinyl chloride (C=CCl): ΔH -8 kJ/mol
  broken: C-C in C=CC(OC(C)=N)C1CC1 406, C-Cl in chloromethane (CCl) 350
  formed: C-C in CC(=N)OC(C)C1CC1 368, C-Cl in vinyl chloride (C=CCl) 396